## Calculated enthalpies of isomers of C15H24N4OS (isolated molecules, 298.15 K, from a machine-learned potential, ±0.04 eV)

isomer: enthalpy above the lowest of these (eV)
- CC(C)(CC(=O)N[C@@]12CCCC[C@@H]1CCC2)c1nnsn1: 0.000
- CC(C)c1sncc1C(C)(C)[C@@H](Oc1c[nH]cn1)N(C)C: 1.201
- CO[C@@]1(C[C@]23CC[C@H]2CCCN3)CCCc2nn[nH]c2S1: 2.534